Calculated bond dissociation enthalpy by substituent (isolated molecules, 298.15 K, ±0.5 kcal/mol)

substituent,molecule,product,bond dissociation enthalpy (kcal/mol)
dimethylamino,CN(C)N1CCOC(F)C1,CN(C)N1CCO[C](F)C1 + [H],98.0
methylthio,CSN1CCOC(F)C1,CSN1CCO[C](F)C1 + [H],98.5
ethyl,CCN1CCOC(F)C1,CCN1CCO[C](F)C1 + [H],99.0
carbamoyl,NC(=O)N1CCOC(F)C1,NC(=O)N1CCO[C](F)C1 + [H],99.2
aminomethyl,NCN1CCOC(F)C1,NCN1CCO[C](F)C1 + [H],99.2
cyano,N#CN1CCOC(F)C1,N#CN1CCO[C](F)C1 + [H],99.3
ethynyl,C#CN1CCOC(F)C1,C#CN1CCO[C](F)C1 + [H],99.5
methylsulfonyl,CS(=O)(=O)N1CCOC(F)C1,CS(=O)(=O)N1CCO[C](F)C1 + [H],99.5
carboxy,O=C(O)N1CCOC(F)C1,O=C(O)N1CCO[C](F)C1 + [H],99.7
acetyl,CC(=O)N1CCOC(F)C1,CC(=O)N1CCO[C](F)C1 + [H],99.9
mercapto,FC1CN(S)CCO1,F[C]1CN(S)CCO1 + [H],100.4
methyl,CN1CCOC(F)C1,CN1CCO[C](F)C1 + [H],101.2